Tautomers, calculated (isolated molecules, 298.15 K, machine-learned potential, ±0.6 kcal/mol)

tautomer A	tautomer B	ΔH (A to B) (kcal/mol)	ΔG (A to B) (kcal/mol)
C=CC1CC(C(C)C)C(=O)O1	C=CC1CC(C(C)C)=C(O)O1	24.8	23.9
O=C(OCc1ccccc1)C(O)F	OC(F)=C(O)OCc1ccccc1	32.6	32.0
O=C(OCc1ccccc1)C(O)F	O=C(F)C(O)OCc1ccccc1	6.6	6.4
CS(=O)CC(N)N=O	CS(=O)CC(=N)NO	-16.4	-15.5
CS(=O)CC(N)N=O	CS(=O)CC(N)=NO	-28.1	-27.4
CN(C)CC=CC(N)=O	CN(C)CC=CC(=N)O	10.9	10.2
C=Cc1cc(N)on1	C=Cc1cc(=N)o[nH]1	16.2	16.5
C=Cc1cc(N)on1	C=CC1=NOC(=N)C1	7.4	7.6
CC(=O)OCC=NCO	C=C(O)OCC=NCO	26.1	26.7
C=CC(NC=Cc1ccc(OC)cc1)C(N)=O	C=CC(N=CCc1ccc(OC)cc1)C(=N)O	10.8	10.7
C=CC(NC=Cc1ccc(OC)cc1)C(N)=O	C=CC(N=CCc1ccc(OC)cc1)C(N)=O	-2.4	-2.5
C=CC(NC=Cc1ccc(OC)cc1)C(N)=O	C=CC(N=CCc1ccc(OC)cc1)=C(N)O	12.1	12.7
C=CC(NC=Cc1ccc(OC)cc1)C(N)=O	C=CC(NC=Cc1ccc(OC)cc1)C(=N)O	13.3	13.2
CC(=O)Nc1cccc2cc(C=O)[nH]c12	CC(O)=Nc1cccc2c1N=C(C=O)C2	21.8	22.2
CC(=O)Nc1cccc2cc(C=O)[nH]c12	CC(=O)N=C1C=CCC2=C1N=C(C=O)C2	44.0	43.2
CC(=O)Nc1cccc2cc(C=O)[nH]c12	CC(=O)N=C1C=CCc2cc(C=O)[nH]c21	23.2	22.9
CC(=O)Nc1cccc2cc(C=O)[nH]c12	CC(=O)N=C1C=CC=C2CC(C=O)N=C21	47.9	47.3